Calculated enthalpies of isomers (gas phase, 298.15 K)

**C3H6N2O5 (±0.02 eV)**

isomer: relative enthalpy (eV)
N[C@@](O)(CC(=O)O)[N+](=O)[O-]: 0.000
NC(=O)C(O)(O)C[N+](=O)[O-]: 0.164

**C5H7FN2 (±0.008 eV)**

N#CC[C@@H]1N[C@H]1CF: 0.000
N#CC[C@@H]1N[C@@H]1CF: 0.054

**C13H15NO3 (±0.03 eV)**

CC(=O)NCC(=O)/C=C(\O)c1ccc(C)cc1: 0.000
CC(=O)NCC(=O)C(=O)CCc1ccccc1: 0.446
O=C(Cc1ccc([N+](=O)[O-])cc1)CC1CCC1: 4.081
CC(=O)NCC(=O)C(=O)Cc1ccc(C)cc1: 0.385
C=C[C@@H](O/C=C\CC(=O)O)c1ccc(N)cc1: 1.538
C=C[C@@H](O/C=C/CC)c1ccc([N+](=O)[O-])cc1: 4.847
C=C[C@@H](O/C=C\c1ccc(N)cc1)OC(C)=O: 1.606
C=C[C@@H](O/C=C\OC(C)=O)c1ccc(N)cc1: 2.016

**C10H15N3OS (±0.03 eV)**

O=C(Nc1nccs1)NC1CCCCC1: 0.000
c1nn[nH]c1S[C@@H]1CC[C@H]2COC[C@H]2C1: 2.400
CS[C@@H](N)C(=O)NCc1ccc(N)cc1: 0.566